Distorted molecules, computed positions (Å), displacements from the relaxed shape (Å), forces (eV/Å, ±0.009) and work on the way back, half of force times distance (eV). Atoms in the order of the SMILES, hydrogens last

CC(=O)NCNC(=O)COP(=O)(O)O:

C1: at (2.184, -1.422, -1.562); moved by (0.028, 0.015, -0.011); force (-2.442, -0.643, 0.308); work (0.041)
C2: at (1.610, -1.125, -0.178); moved by (0.001, 0.009, 0.007); force (0.920, 0.453, -0.975); work (0.001)
O3: at (1.877, -0.089, 0.423); moved by (-0.015, 0.005, 0.011); force (0.233, 0.692, 0.117); work (-0.001)
N4: at (0.827, -2.031, 0.381); moved by (0.041, 0.019, 0.021); force (-1.407, -1.398, -0.494); work (0.047)
C5: at (-0.006, -1.690, 1.516); moved by (-0.004, 0.028, -0.019); force (0.929, -0.974, 1.757); work (0.032)
N6: at (-0.931, -0.627, 1.284); moved by (-0.037, -0.016, -0.018); force (1.973, 2.674, 1.913); work (0.075)
C7: at (-1.708, -0.629, 0.209); moved by (0.024, 0.033, -0.032); force (-1.214, -2.940, -0.191); work (0.060)
O8: at (-1.969, -1.705, -0.368); moved by (0.020, -0.010, -0.008); force (0.304, 1.431, 0.024); work (0.004)
C9: at (-2.278, 0.677, -0.182); moved by (-0.012, -0.012, 0.029); force (0.345, 0.360, -1.184); work (0.021)
O10: at (-1.173, 1.408, -0.733); moved by (0.002, -0.038, 0.029); force (-0.094, 0.242, -0.347); work (0.010)
P11: at (-0.364, 2.414, 0.172); moved by (-0.020, -0.033, 0.018); force (0.252, 1.209, -1.051); work (0.032)
O12: at (-0.612, 2.212, 1.580); moved by (-0.016, -0.015, 0.005); force (-0.202, -0.225, 1.166); work (-0.006)
O13: at (-0.763, 3.896, -0.290); moved by (-0.023, -0.001, 0.017); force (0.382, -0.820, -0.283); work (0.006)
O14: at (1.072, 2.290, -0.388); moved by (-0.038, -0.020, 0.001); force (1.209, -0.854, 0.156); work (0.014)
H15: at (3.219, -1.265, -1.537); moved by (-0.015, 0.034, -0.003); force (1.405, 0.039, -0.057); work (0.010)
H16: at (1.892, -2.456, -1.857); moved by (-0.028, -0.012, 0.028); force (0.529, 0.755, 0.023); work (0.012)
H17: at (1.725, -0.715, -2.270); moved by (-0.009, 0.004, -0.018); force (0.189, -0.230, 0.247); work (0.004)
H18: at (0.397, -2.739, -0.224); moved by (-0.007, 0.012, 0.027); force (0.516, 0.535, 0.312); work (-0.006)
H19: at (-0.545, -2.626, 1.753); moved by (0.016, -0.015, -0.050); force (0.256, 0.565, 0.054); work (0.004)
H20: at (0.691, -1.417, 2.389); moved by (0.028, 0.026, 0.043); force (-1.291, -0.286, -1.310); work (0.050)
H21: at (-0.626, 0.322, 1.697); moved by (0.020, 0.016, 0.035); force (-0.862, -1.664, -0.963); work (0.039)
H22: at (-2.963, 0.530, -0.997); moved by (0.013, 0.004, 0.017); force (-0.349, -0.066, -0.118); work (0.003)
H23: at (-2.718, 1.226, 0.619); moved by (0.009, -0.005, 0.006); force (-0.361, 0.221, 0.670); work (0.000)
H24: at (-0.368, 4.093, -1.155); moved by (0.022, -0.038, 0.015); force (-0.239, 0.002, 0.428); work (-0.001)
H25: at (1.594, 1.446, -0.134); moved by (0.060, -0.012, -0.005); force (-0.981, 0.924, -0.200); work (0.034)

Sum of the work: 0.487 eV. Energy above the relaxed shape: 0.489 eV

O[C@H]1C=C[C@@H](Oc2ccccc2)C=C1:

O1: at (-3.326, -1.173, -2.719); moved by (0.164, -0.006, 0.044); force (-5.353, -1.535, 3.984); work (0.347)
C2: at (-3.160, -0.997, -1.274); moved by (0.013, 0.022, 0.104); force (0.462, 0.949, -0.420); work (0.008)
C3: at (-1.895, -1.642, -1.038); moved by (0.004, 0.092, 0.015); force (1.366, -3.250, 0.243); work (0.145)
C4: at (-0.872, -1.197, -0.311); moved by (0.022, -0.012, 0.061); force (0.728, -1.102, -1.288); work (0.025)
C5: at (-0.869, 0.112, 0.239); moved by (0.080, -0.096, 0.060); force (-2.405, 4.670, -5.967); work (0.499)
O6: at (0.317, 0.989, -0.197); moved by (0.104, 0.036, 0.004); force (-13.938, -0.721, -4.395); work (0.747)
C7: at (1.241, 0.738, 0.446); moved by (-0.142, 0.020, -0.014); force (17.267, -1.277, 6.428); work (1.284)
C8: at (1.624, -0.173, 1.605); moved by (0.080, 0.017, 0.101); force (-6.926, -1.307, -1.035); work (0.340)
C9: at (2.808, -0.569, 2.185); moved by (0.012, -0.245, 0.080); force (-0.147, 7.765, -8.588); work (1.296)
C10: at (3.790, 0.319, 1.657); moved by (-0.088, -0.110, -0.021); force (4.369, -1.381, 3.412); work (0.152)
C11: at (3.563, 1.250, 0.703); moved by (-0.143, -0.081, 0.073); force (3.645, 3.321, -4.083); work (0.544)
C12: at (2.418, 1.460, -0.081); moved by (-0.052, -0.016, -0.105); force (0.147, 0.163, 1.744); work (0.097)
C13: at (-2.073, 1.053, -0.455); moved by (0.051, 0.069, -0.131); force (9.271, -2.907, 4.323); work (0.147)
C14: at (-3.132, 0.567, -0.745); moved by (-0.003, 0.137, 0.254); force (-9.715, -7.873, -7.521); work (1.480)
H15: at (-2.767, -0.891, -3.349); moved by (0.015, -0.141, -0.088); force (3.715, 2.075, -2.202); work (0.022)
H16: at (-3.925, -1.661, -0.794); moved by (0.081, -0.156, 0.071); force (0.102, 1.119, -0.663); work (0.107)
H17: at (-1.861, -2.707, -1.478); moved by (-0.045, 0.037, -0.043); force (0.166, 1.809, 0.739); work (-0.014)
H18: at (0.044, -1.752, -0.221); moved by (0.027, -0.009, -0.023); force (0.106, -0.403, 0.044); work (-0.003)
H19: at (-1.052, 0.125, 1.219); moved by (-0.056, -0.055, -0.055); force (0.000, 0.662, 3.981); work (0.128)
H20: at (0.632, -0.670, 1.993); moved by (-0.092, 0.128, 0.139); force (2.012, 0.630, -0.460); work (0.084)
H21: at (2.949, -0.994, 3.004); moved by (0.036, 0.038, 0.090); force (0.774, -4.291, 6.675); work (-0.233)
H22: at (4.908, 0.353, 2.193); moved by (0.065, 0.038, 0.042); force (-3.031, -0.271, -1.583); work (0.137)
H23: at (4.639, 1.960, 0.219); moved by (0.099, 0.035, -0.064); force (-3.317, -2.256, 1.886); work (0.264)
H24: at (2.427, 2.311, -0.883); moved by (0.108, 0.138, -0.095); force (-0.436, -2.012, 1.562); work (0.237)
H25: at (-2.089, 1.932, -0.078); moved by (0.035, -0.108, 0.013); force (0.905, 6.458, 1.673); work (0.322)
H26: at (-3.957, 0.943, -1.388); moved by (0.011, -0.086, -0.060); force (0.232, 0.964, 1.511); work (0.086)

Sum of the work: 8.246 eV. Energy above the relaxed shape: 8.637 eV